## Enthalpies of isomers (computed, isolated molecules, 298.15 K)

### C6H10F2O2 (±0.8 kJ/mol)

isomer: enthalpy above the lowest of these (kJ/mol)
- COC[C@@H](O)/C=C/C(F)F: 0.0
- COC[C@@H](O)/C=C\C(F)F: 8.5

### C6H6FNO2 (±1.9 kJ/mol)

- O=C(O)c1ccc(CF)[nH]1: 0.0
- C=C[C@@H]1C(=O)NC(=O)[C@H]1F: 41.2
- COC(=O)c1ccc(F)[nH]1: 55.6
- N#CC/C(O)=C/C(=O)CF: 102.2
- N#CCC(=O)CC(=O)CF: 114.6
- C=C/C=C(\F)C(=O)C(N)=O: 118.6
- N#CCCC(=O)C(=O)CF: 132.8
- N#CC(=O)CCC(=O)CF: 134.8
- N#CCOC(=O)/C=C/CF: 140.4
- CC(=O)Cc1cc(F)on1: 206.4
- O/N=C/c1cocc1CF: 276.5
- FCc1cc([C@@H]2CO2)on1: 327.6

### C8H17OP (±1.9 kJ/mol)

- CP(C)CC(=O)C(C)(C)C: 0.0
- CC(C)C/C(O)=C/P(C)C: 30.0
- CC(C)C[C@@H](C=O)P(C)C: 32.3

### C13H20BrClN4 (±1.2 kJ/mol)

- CC(C)[C@@H]1[C@@H]([C@@H](C)c2cncnc2N)[C@@H](Cl)N[C@H]1Br: 0.0
- CC(C)[C@@H]1[C@@H]([C@H](C)c2cncnc2N)[C@H](Cl)N[C@@H]1Br: 5.5
- CC(C)[C@@H]1[C@@H]([C@H](C)c2cncnc2N)[C@@H](Cl)N[C@@H]1Br: 17.3
- CC(C)[C@@H]1[C@@H]([C@@H](C)c2cncnc2N)[C@@H](Cl)N[C@@H]1Br: 22.2